**Effects of one substituent (calculated, isolated molecules, 298.15 K, machine-learned potential, ±0.5 kcal/mol)**

**Bond dissociation enthalpy**

| substituent | molecule | product | bond dissociation enthalpy (kcal/mol) |
| --- | --- | --- | --- |
| difluoromethyl | C=C(C)BCC(F)F | [BH]C(=C)C + [CH2]C(F)F | 106.6 |
| cyanomethyl | C=C(C)BCCC#N | [BH]C(=C)C + [CH2]CC#N | 104.2 |
| 4-methoxyphenyl | C=C(C)BCc1ccc(OC)cc1 | [BH]C(=C)C + [CH2]c1ccc(OC)cc1 | 90.8 |
| ethynyl | C#CCBC(=C)C | C#C[CH2] + [BH]C(=C)C | 92.7 |
| methylsulfonyl | C=C(C)BCS(C)(=O)=O | [BH]C(=C)C + [CH2]S(C)(=O)=O | 107.7 |
| vinyl | C=CCBC(=C)C | [CH2]C=C + [BH]C(=C)C | 88.7 |
| trifluoromethoxy | C=C(C)BCOC(F)(F)F | [BH]C(=C)C + [CH2]OC(F)(F)F | 102.9 |

**Deprotonation enthalpy**

| substituent | molecule | product | deprotonation enthalpy (kcal/mol) |
| --- | --- | --- | --- |
| phenoxy | N#CCC(=O)Oc1ccccc1 | N#C[CH-]C(=O)Oc1ccccc1 | 333.1 |
| trimethylsilyl | C[Si](C)(C)C(=O)CC#N | C[Si](C)(C)C(=O)[CH-]C#N | 333.7 |
| H | N#CCC=O | N#C[CH-]C=O | 333.0 |
| 2-oxopropyl | CC(=O)CC(=O)CC#N | CC(=O)CC(=O)[CH-]C#N | 331.6 |
| acetoxy | CC(=O)OC(=O)CC#N | CC(=O)OC(=O)[CH-]C#N | 326.9 |
| benzyl | N#CCC(=O)Cc1ccccc1 | N#C[CH-]C(=O)Cc1ccccc1 | 333.8 |
| methyl | CC(=O)CC#N | CC(=O)[CH-]C#N | 337.2 |
| trifluoromethyl | N#CCC(=O)C(F)(F)F | N#C[CH-]C(=O)C(F)(F)F | 319.8 |
| 4-cyanophenyl | N#CCC(=O)c1ccc(C#N)cc1 | N#C[CH-]C(=O)c1ccc(C#N)cc1 | 324.9 |
| cyanomethyl | N#CCC(=O)CC#N | N#C[CH-]C(=O)CC#N | 323.5 |

**Proton affinity**

| substituent | molecule | product | proton affinity (kcal/mol) |
| --- | --- | --- | --- |
| mercapto | CC(=O)Oc1ncc(S)cn1 | CC(=O)Oc1ncc(S)c[nH+]1 | 217.2 |
| methoxycarbonyl | COC(=O)c1cnc(OC(C)=O)nc1 | COC(=O)c1cnc(OC(C)=O)[nH+]c1 | 216.9 |
| carboxy | CC(=O)Oc1ncc(C(=O)O)cn1 | CC(=O)Oc1ncc(C(=O)O)c[nH+]1 | 214.4 |
| cyclopropyl | CC(=O)Oc1ncc(C2CC2)cn1 | CC(=O)Oc1ncc(C2CC2)c[nH+]1 | 222.3 |
| dimethylamino | CC(=O)Oc1ncc(N(C)C)cn1 | CC(=O)Oc1ncc(N(C)C)c[nH+]1 | 227.0 |
| vinyl | C=Cc1cnc(OC(C)=O)nc1 | C=Cc1cnc(OC(C)=O)[nH+]c1 | 220.1 |
| aminomethyl | CC(=O)Oc1ncc(CN)cn1 | CC(=O)Oc1ncc(CN)c[nH+]1 | 223.8 |
| ethyl | CCc1cnc(OC(C)=O)nc1 | CCc1cnc(OC(C)=O)[nH+]c1 | 221.6 |
| acetamido | CC(=O)Nc1cnc(OC(C)=O)nc1 | CC(=O)Nc1cnc(OC(C)=O)[nH+]c1 | 223.2 |
| cyano | CC(=O)Oc1ncc(C#N)cn1 | CC(=O)Oc1ncc(C#N)c[nH+]1 | 206.4 |
| trifluoromethyl | CC(=O)Oc1ncc(C(F)(F)F)cn1 | CC(=O)Oc1ncc(C(F)(F)F)c[nH+]1 | 210.3 |
| chloro | CC(=O)Oc1ncc(Cl)cn1 | CC(=O)Oc1ncc(Cl)c[nH+]1 | 213.2 |
| phenyl | CC(=O)Oc1ncc(-c2ccccc2)cn1 | CC(=O)Oc1ncc(-c2ccccc2)c[nH+]1 | 221.9 |
| methyl | CC(=O)Oc1ncc(C)cn1 | CC(=O)Oc1ncc(C)c[nH+]1 | 220.9 |
| carbamoyl | CC(=O)Oc1ncc(C(N)=O)cn1 | CC(=O)Oc1ncc(C(N)=O)c[nH+]1 | 216.3 |
| formyl | CC(=O)Oc1ncc(C=O)cn1 | CC(=O)Oc1ncc(C=O)c[nH+]1 | 212.7 |
| benzyl | CC(=O)Oc1ncc(Cc2ccccc2)cn1 | CC(=O)Oc1ncc(Cc2ccccc2)c[nH+]1 | 223.9 |
| amino | CC(=O)Oc1ncc(N)cn1 | CC(=O)Oc1ncc(N)c[nH+]1 | 222.6 |
| methoxy | COc1cnc(OC(C)=O)nc1 | COc1cnc(OC(C)=O)[nH+]c1 | 220.8 |
| bromo | CC(=O)Oc1ncc(Br)cn1 | CC(=O)Oc1ncc(Br)c[nH+]1 | 213.8 |
| tert-butyl | CC(=O)Oc1ncc(C(C)(C)C)cn1 | CC(=O)Oc1ncc(C(C)(C)C)c[nH+]1 | 223.7 |
| ethynyl | C#Cc1cnc(OC(C)=O)nc1 | C#Cc1cnc(OC(C)=O)[nH+]c1 | 216.4 |
| hydroxy | CC(=O)Oc1ncc(O)cn1 | CC(=O)Oc1ncc(O)c[nH+]1 | 217.9 |
| hydroxymethyl | CC(=O)Oc1ncc(CO)cn1 | CC(=O)Oc1ncc(CO)c[nH+]1 | 222.4 |
| isopropyl | CC(=O)Oc1ncc(C(C)C)cn1 | CC(=O)Oc1ncc(C(C)C)c[nH+]1 | 222.6 |
| methylthio | CSc1cnc(OC(C)=O)nc1 | CSc1cnc(OC(C)=O)[nH+]c1 | 220.6 |
| fluoro | CC(=O)Oc1ncc(F)cn1 | CC(=O)Oc1ncc(F)c[nH+]1 | 211.9 |
| methylsulfonyl | CC(=O)Oc1ncc(S(C)(=O)=O)cn1 | CC(=O)Oc1ncc(S(C)(=O)=O)c[nH+]1 | 211.0 |
| acetoxy | CC(=O)Oc1cnc(OC(C)=O)nc1 | CC(=O)Oc1cnc(OC(C)=O)[nH+]c1 | 219.4 |
| nitro | CC(=O)Oc1ncc([N+](=O)[O-])cn1 | CC(=O)Oc1ncc([N+](=O)[O-])c[nH+]1 | 205.9 |
| acetyl | CC(=O)Oc1ncc(C(C)=O)cn1 | CC(=O)Oc1ncc(C(C)=O)c[nH+]1 | 216.0 |
| H | CC(=O)Oc1ncccn1 | CC(=O)Oc1nccc[nH+]1 | 217.8 |